# Bonds broken and formed, calculated (isolated molecules, 298.15 K, bond dissociation enthalpies in kcal/mol, ±0.5 kcal/mol)

O=Cc1cscc1C(F)(F)F + chlorine, ClCl -> hydrogen chloride, Cl + O=Cc1csc(Cl)c1C(F)(F)F: ΔH -21.5 kcal/mol
  broken: H-C in O=Cc1cscc1C(F)(F)F 119.4, Cl-Cl in chlorine, ClCl 57.8
  formed: H-Cl in hydrogen chloride, Cl 103.0, C-Cl in O=Cc1csc(Cl)c1C(F)(F)F 95.7

CC(=O)Nc1cccnn1 + water, O -> O=C(O)Nc1cccnn1 + methane, C: ΔH -6.7 kcal/mol
  broken: C-C in CC(=O)Nc1cccnn1 89.4, O-H in water, O 118.6
  formed: C-O in O=C(O)Nc1cccnn1 110.0, C-H in methane, C 104.7

CC(C)N1CCOC(Br)C1 + hydrogen chloride, Cl -> CC(C)N1CC(Br)OCC1Cl + hydrogen, [H][H]: ΔH 9.1 kcal/mol
  broken: C-H in CC(C)N1CCOC(Br)C1 91.8, Cl-H in hydrogen chloride, Cl 103.0
  formed: C-Cl in CC(C)N1CC(Br)OCC1Cl 81.6, H-H in hydrogen, [H][H] 104.1